Bonds broken and formed, computed (isolated molecules, 298.15 K, bond dissociation enthalpies in kJ/mol, machine-learned potential, ±3 kJ/mol):

O=C(OCC(F)(F)F)c1cccc(CO)c1 + water, O → OCc1cccc(O)c1 + O=COCC(F)(F)F: ΔH 67.3 kJ/mol
  broken: C-C in O=C(OCC(F)(F)F)c1cccc(CO)c1 457.8, O-H in water, O 496.4
  formed: C-O in OCc1cccc(O)c1 467.1, C-H in O=COCC(F)(F)F 419.8